## Calculated reaction thermochemistry (isolated molecules, 298.15 K, from a machine-learned potential, ±2 kJ/mol)

reaction: heat of reaction (kJ/mol); ΔG (kJ/mol)
COC(=O)CCCF + ClCl (chlorine) -> O=C(CCCF)OCCl + Cl (hydrogen chloride): -118.2; -114.9
COC(=O)CCCF + O (water) -> CO (methanol) + O=C(O)CCCF: 20.4; 15.2
COC(=O)CCCF + C (methane) -> CCCC(=O)OC + CF (fluoromethane): 27.9; 22.7
COC(=O)CCCF + ClCl (chlorine) -> COC(=O)C(Cl)CCF + Cl (hydrogen chloride): -108.1; -106.0